Effects of one substituent (calculated, gas phase, 298.15 K, ±2 kJ/mol)

Bond dissociation enthalpy:

substituent: molecule, product, bond dissociation enthalpy (kJ/mol)
- carbamoyl: NC(=O)CC#CCC(=O)O, NC(=O)[CH]C#CCC(=O)O + [H], 363.5
- H: CC#CCC(=O)O, [CH2]C#CCC(=O)O + [H], 382.8
- phenyl: O=C(O)CC#CCc1ccccc1, O=C(O)CC#C[CH]c1ccccc1 + [H], 331.3
- acetamido: CC(=O)NCC#CCC(=O)O, CC(=O)N[CH]C#CCC(=O)O + [H], 345.3
- mercapto: O=C(O)CC#CCS, O=C(O)CC#C[CH]S + [H], 351.3
- dimethylamino: CN(C)CC#CCC(=O)O, CN(C)[CH]C#CCC(=O)O + [H], 340.3
- methoxycarbonyl: COC(=O)CC#CCC(=O)O, COC(=O)[CH]C#CCC(=O)O + [H], 359.6
- 2-oxopropyl: CC(=O)CCC#CCC(=O)O, CC(=O)C[CH]C#CCC(=O)O + [H], 375.8
- methyl: CCC#CCC(=O)O, C[CH]C#CCC(=O)O + [H], 370.8
- 2-furyl: O=C(O)CC#CCc1ccco1, O=C(O)CC#C[CH]c1ccco1 + [H], 325.4
- formyl: O=CCC#CCC(=O)O, O=C[CH]C#CCC(=O)O + [H], 351.0
- vinyl: C=CCC#CCC(=O)O, C=C[CH]C#CCC(=O)O + [H], 330.3

Deprotonation enthalpy:

substituent: molecule, product, deprotonation enthalpy (kJ/mol)
- cyano: CC(=O)CNC(=O)OCC#N, CC(=O)C[N-]C(=O)OCC#N, 1429.0
- mercapto: CC(=O)CNC(=O)OCS, CC(=O)C[N-]C(=O)OCS, 1464.6
- methylthio: CSCOC(=O)NCC(C)=O, CSCOC(=O)[N-]CC(C)=O, 1455.3
- benzyl: CC(=O)CNC(=O)OCCc1ccccc1, CC(=O)C[N-]C(=O)OCCc1ccccc1, 1463.7
- fluoro: CC(=O)CNC(=O)OCF, CC(=O)C[N-]C(=O)OCF, 1456.8
- bromo: CC(=O)CNC(=O)OCBr, CC(=O)C[N-]C(=O)OCBr, 1435.6
- dimethylamino: CC(=O)CNC(=O)OCN(C)C, CC(=O)C[N-]C(=O)OCN(C)C, 1463.7
- methoxy: COCOC(=O)NCC(C)=O, COCOC(=O)[N-]CC(C)=O, 1461.0
- methyl: CCOC(=O)NCC(C)=O, CCOC(=O)[N-]CC(C)=O, 1475.5
- tert-butyl: CC(=O)CNC(=O)OCC(C)(C)C, CC(=O)C[N-]C(=O)OCC(C)(C)C, 1468.6
- formyl: CC(=O)CNC(=O)OCC=O, CC(=O)C[N-]C(=O)OCC=O, 1438.0
- carbamoyl: CC(=O)CNC(=O)OCC(N)=O, CC(=O)C[N-]C(=O)OCC(N)=O, 1431.7
- phenyl: CC(=O)CNC(=O)OCc1ccccc1, CC(=O)C[N-]C(=O)OCc1ccccc1, 1463.4
- carboxy: CC(=O)CNC(=O)OCC(=O)O, CC(=O)C[N-]C(=O)OCC(=O)O, 1424.9
- acetamido: CC(=O)CNC(=O)OCNC(C)=O, CC(=O)C[N-]C(=O)OCNC(C)=O, 1441.1
- aminomethyl: CC(=O)CNC(=O)OCCN, CC(=O)C[N-]C(=O)OCCN, 1463.6
- amino: CC(=O)CNC(=O)OCN, CC(=O)C[N-]C(=O)OCN, 1475.1
- methoxycarbonyl: COC(=O)COC(=O)NCC(C)=O, COC(=O)COC(=O)[N-]CC(C)=O, 1449.8
- acetyl: CC(=O)CNC(=O)OCC(C)=O, CC(=O)C[N-]C(=O)OCC(C)=O, 1439.4
- ethyl: CCCOC(=O)NCC(C)=O, CCCOC(=O)[N-]CC(C)=O, 1472.5
- cyclopropyl: CC(=O)CNC(=O)OCC1CC1, CC(=O)C[N-]C(=O)OCC1CC1, 1473.8
- hydroxymethyl: CC(=O)CNC(=O)OCCO, CC(=O)C[N-]C(=O)OCCO, 1453.9
- trifluoromethyl: CC(=O)CNC(=O)OCC(F)(F)F, CC(=O)C[N-]C(=O)OCC(F)(F)F, 1439.3
- methylsulfonyl: CC(=O)CNC(=O)OCS(C)(=O)=O, CC(=O)C[N-]C(=O)OCS(C)(=O)=O, 1412.3
- vinyl: C=CCOC(=O)NCC(C)=O, C=CCOC(=O)[N-]CC(C)=O, 1468.0
- isopropyl: CC(=O)CNC(=O)OCC(C)C, CC(=O)C[N-]C(=O)OCC(C)C, 1470.6
- hydroxy: CC(=O)CNC(=O)OCO, CC(=O)C[N-]C(=O)OCO, 1468.5
- ethynyl: C#CCOC(=O)NCC(C)=O, C#CCOC(=O)[N-]CC(C)=O, 1458.4
- H: COC(=O)NCC(C)=O, COC(=O)[N-]CC(C)=O, 1476.5
- acetoxy: CC(=O)CNC(=O)OCOC(C)=O, CC(=O)C[N-]C(=O)OCOC(C)=O, 1461.3
- chloro: CC(=O)CNC(=O)OCCl, CC(=O)C[N-]C(=O)OCCl, 1429.1
- nitro: CC(=O)CNC(=O)OC[N+](=O)[O-], CC(=O)C[N-]C(=O)OC[N+](=O)[O-], 1420.7

Proton affinity:

substituent: molecule, product, proton affinity (kJ/mol)
- 2-hydroxyethyl: OCCCOCOC(F)(F)F, OCCC[OH+]COC(F)(F)F, 839.6
- methyl: CCOCOC(F)(F)F, CC[OH+]COC(F)(F)F, 773.4
- H: COCOC(F)(F)F, C[OH+]COC(F)(F)F, 755.6
- 4-(trifluoromethyl)phenyl: FC(F)(F)OCOCc1ccc(C(F)(F)F)cc1, FC(F)(F)OC[OH+]Cc1ccc(C(F)(F)F)cc1, 773.2
- 4-methylphenyl: Cc1ccc(COCOC(F)(F)F)cc1, Cc1ccc(C[OH+]COC(F)(F)F)cc1, 802.4
- cyclopropyl: FC(F)(F)OCOCC1CC1, FC(F)(F)OC[OH+]CC1CC1, 793.1
- methylthio: CSCOCOC(F)(F)F, CSC[OH+]COC(F)(F)F, 772.3